# Conformers, calculated (gas phase, atoms numbered as in the SMILES, hydrogens last, ±0.004 eV)

## CC(=O)/C=C/C=C/c1ccc([N+](=O)[O-])cc1

| conformer | shape | ΔE (eV) |
| --- | --- | --- |
| 1 | C1-C2-C4-C5 1°; C4-C5-C6-C7 -179°; C6-C7-C8-C9 -174°; C10-C11-N12-O13 0° | 0.000 |
| 2 | C1-C2-C4-C5 -178°; C4-C5-C6-C7 -179°; C6-C7-C8-C9 -171°; C10-C11-N12-O13 1° | 0.005 |
| 3 | C1-C2-C4-C5 -2°; C4-C5-C6-C7 17°; C6-C7-C8-C9 170°; C10-C11-N12-O13 -2° | 0.145 |
| 4 | C1-C2-C4-C5 -179°; C4-C5-C6-C7 28°; C6-C7-C8-C9 -165°; C10-C11-N12-O13 -179° | 0.151 |
| 5 | C1-C2-C4-C5 -177°; C4-C5-C6-C7 29°; C6-C7-C8-C9 -165°; C10-C11-N12-O13 -178° | 0.190 |

## CC(=O)/C=C\C=C/c1ccc([N+](=O)[O-])cc1

| conformer | shape | ΔE (eV) |
| --- | --- | --- |
| 1 | C1-C2-C4-C5 -170°; C4-C5-C6-C7 -171°; C6-C7-C8-C9 -142°; C10-C11-N12-O13 0° | 0.000 |
| 2 | C1-C2-C4-C5 -3°; C4-C5-C6-C7 168°; C6-C7-C8-C9 144°; C10-C11-N12-O13 -1° | 0.100 |
| 3 | C1-C2-C4-C5 140°; C4-C5-C6-C7 -52°; C6-C7-C8-C9 129°; C10-C11-N12-O13 -179° | 0.199 |

## CC(=O)/C=C\C=C\c1ccc([N+](=O)[O-])cc1

| conformer | shape | ΔE (eV) |
| --- | --- | --- |
| 1 | C1-C2-C4-C5 178°; C4-C5-C6-C7 180°; C6-C7-C8-C9 179°; C10-C11-N12-O13 1° | 0.000 |
| 2 | C1-C2-C4-C5 0°; C4-C5-C6-C7 -180°; C6-C7-C8-C9 0°; C10-C11-N12-O13 -180° | 0.127 |
| 3 | C1-C2-C4-C5 -45°; C4-C5-C6-C7 -39°; C6-C7-C8-C9 172°; C10-C11-N12-O13 180° | 0.289 |

## CC(=O)/C=C\C=C/c1cccs1

| conformer | shape | ΔE (eV) |
| --- | --- | --- |
| 1 | C1-C2-C4-C5 176°; C4-C5-C6-C7 169°; C6-C7-C8-C9 -32° | 0.000 |
| 2 | C1-C2-C4-C5 -5°; C4-C5-C6-C7 166°; C6-C7-C8-C9 -32° | 0.079 |